Bond strengths, computed (isolated molecules, 298.15 K, machine-learned potential, ±2 kJ/mol)

**CSC1(Cl)CC1Cl**

| bond | radicals formed | bond dissociation enthalpy (kJ/mol) |
| --- | --- | --- |
| C-H | CSC1(Cl)[CH]C1Cl + [H] | 451 |
| C-H | CSC1(Cl)C[C]1Cl + [H] | 438 |
| C-H | [CH2]SC1(Cl)CC1Cl + [H] | 403 |
| C-Cl | CSC1(Cl)[CH]C1 + [Cl] | 375 |
| C-Cl | CS[C]1CC1Cl + [Cl] | 338 |
| C-S | C[S] + Cl[C]1CC1Cl | 330 |
| C-S | [CH3] + [S]C1(Cl)CC1Cl | 309 |

**CSC1(F)CCCN1**

| bond | radicals formed | bond dissociation enthalpy (kJ/mol) |
| --- | --- | --- |
| C-F | CS[C]1CCCN1 + [F] | 456 |
| C-H | CSC1(F)[CH]CCN1 + [H] | 409 |
| C-H | CSC1(F)C[CH]CN1 + [H] | 408 |
| N-H | CSC1(F)CCC[N]1 + [H] | 405 |
| C-H | [CH2]SC1(F)CCCN1 + [H] | 397 |
| C-H | CSC1(F)CC[CH]N1 + [H] | 386 |
| C-S | [CH3] + FC1([S])CCCN1 | 312 |
| C-S | C[S] + F[C]1CCCN1 | 300 |

**CSC1(N)CC1S**

| bond | radicals formed | bond dissociation enthalpy (kJ/mol) |
| --- | --- | --- |
| C-H | CSC1(N)[CH]C1S + [H] | 450 |
| C-H | CSC1(N)C[C]1S + [H] | 422 |
| N-H | CSC1([NH])CC1S + [H] | 407 |
| C-H | [CH2]SC1(N)CC1S + [H] | 394 |
| C-N | CS[C]1CC1S + [NH2] | 368 |
| C-S | CSC1(N)[CH]C1 + [SH] | 348 |
| S-H | CSC1(N)CC1[S] + [H] | 347 |
| C-S | C[S] + N[C]1CC1S | 311 |
| C-S | [CH3] + NC1([S])CC1S | 297 |

**CSC1(N)NCOC1C**

| bond | radicals formed | bond dissociation enthalpy (kJ/mol) |
| --- | --- | --- |
| C-H | [CH2]C1OCNC1(N)SC + [H] | 427 |
| N-H | CSC1([NH])NCOC1C + [H] | 415 |
| C-H | [CH2]SC1(N)NCOC1C + [H] | 394 |
| N-H | CSC1(N)[N]COC1C + [H] | 394 |
| C-H | CSC1(N)N[CH]OC1C + [H] | 393 |
| C-H | CSC1(N)NCO[C]1C + [H] | 387 |
| C-C | CSC1(N)[CH]OCN1 + [CH3] | 361 |
| C-N | CS[C]1NCOC1C + [NH2] | 343 |
| C-S | [CH3] + CC1OCNC1(N)[S] | 309 |
| C-S | C[S] + CC1OCN[C]1N | 283 |

**CSC1(NN)CC1**

| bond | radicals formed | bond dissociation enthalpy (kJ/mol) |
| --- | --- | --- |
| C-H | CSC1(NN)[CH]C1 + [H] | 457 |
| C-H | [CH2]SC1(NN)CC1 + [H] | 395 |
| N-H | CSC1(N[NH])CC1 + [H] | 351 |
| N-H | CSC1([N]N)CC1 + [H] | 333 |
| C-S | C[S] + NN[C]1CC1 | 323 |
| C-N | CS[C]1CC1 + [NH]N | 303 |
| C-S | [CH3] + NNC1([S])CC1 | 298 |
| N-N | CSC1([NH])CC1 + [NH2] | 263 |

**CSC1C(C)CC1CF**

| bond | radicals formed | bond dissociation enthalpy (kJ/mol) |
| --- | --- | --- |
| C-F | [CH2]C1CC(C)C1SC + [F] | 470 |
| C-H | CSC1C(C)[CH]C1CF + [H] | 425 |
| C-H | [CH2]C1CC(CF)C1SC + [H] | 420 |
| C-H | CSC1[C](CF)CC1C + [H] | 415 |
| C-H | CSC1C(C)CC1[CH]F + [H] | 411 |
| C-H | CSC1[C](C)CC1CF + [H] | 407 |
| C-H | CS[C]1C(C)CC1CF + [H] | 393 |
| C-C | CSC1[CH]CC1C + [CH2]F | 392 |
| C-H | [CH2]SC1C(C)CC1CF + [H] | 390 |
| C-C | CSC1[CH]CC1CF + [CH3] | 382 |
| C-S | C[S] + CC1[CH]C(CF)C1 | 319 |
| C-S | [CH3] + CC1CC(CF)C1[S] | 304 |

**CSC1C(NO)C1NO**

| bond | radicals formed | bond dissociation enthalpy (kJ/mol) |
| --- | --- | --- |
| C-H | CSC1[C](NO)C1NO + [H] | 425 |
| C-H | CS[C]1C(NO)C1NO + [H] | 412 |
| C-H | [CH2]SC1C(NO)C1NO + [H] | 403 |
| C-S | C[S] + ONC1[CH]C1NO | 355 |
| N-H | CSC1C([N]O)C1NO + [H] | 342 |
| C-N | CSC1[CH]C1NO + [NH]O | 330 |
| O-H | CSC1C(N[O])C1NO + [H] | 326 |
| C-S | [CH3] + ONC1C([S])C1NO | 299 |
| N-O | CSC1C([NH])C1NO + [OH] | 248 |

**CSC1CC(CCO)C1**

| bond | radicals formed | bond dissociation enthalpy (kJ/mol) |
| --- | --- | --- |
| O-H | CSC1CC(CC[O])C1 + [H] | 439 |
| C-H | CSC1[CH]C(CCO)C1 + [H] | 421 |
| C-H | CSC1CC([CH]CO)C1 + [H] | 414 |
| C-H | CSC1C[C](CCO)C1 + [H] | 403 |
| C-H | CSC1CC(C[CH]O)C1 + [H] | 398 |
| C-O | [CH2]CC1CC(SC)C1 + [OH] | 394 |
| C-H | [CH2]SC1CC(CCO)C1 + [H] | 391 |
| C-H | CS[C]1CC(CCO)C1 + [H] | 390 |
| C-C | CSC1C[CH]C1 + [CH2]CO | 380 |
| C-C | [CH2]C1CC(SC)C1 + [CH2]O | 359 |
| C-S | C[S] + OCCC1C[CH]C1 | 312 |
| C-S | [CH3] + OCCC1CC([S])C1 | 306 |